# Bonds broken and formed (calculated, gas phase, 298.15 K, bond dissociation enthalpies in kcal/mol, machine-learned potential, ±0.4 kcal/mol)

NCC(=O)OCO + ammonia, N → NCC(N)=O + OCO; broken C-O in NCC(=O)OCO 98.5, N-H in ammonia, N 107.2; formed C-N in NCC(N)=O 99.4, O-H in OCO 105.0; ΔH 205.7 - 204.4 = 1.3 kcal/mol

vinyloxirane, C=CC1CO1 + hydrogen bromide, Br → BrC=CC1CO1 + hydrogen, [H][H]; broken C-H in vinyloxirane, C=CC1CO1 112.2, Br-H in hydrogen bromide, Br 87.2; formed C-Br in BrC=CC1CO1 81.0, H-H in hydrogen, [H][H] 104.1; ΔH 199.4 - 185.1 = 14.3 kcal/mol